Enthalpies of homolysis of NCC(=O)NCC=O, calculated (gas phase, 298.15 K, ±0.5 kcal/mol)

bond: radicals formed; enthalpy of homolysis (kcal/mol)
- C-N: [NH2] (amino radical) + [CH2]C(=O)NCC=O; 83.6
- C-C: [CH2]N + O=[C]NCC=O; 82.9
- C-N: NC[C]=O + [NH]CC=O; 98.1
- C-N: [NH]C(=O)CN + [CH2]C=O; 90.7
- C-C: [CH2]NC(=O)CN + [CH]=O (formyl radical); 76.8
- N-H: [NH]CC(=O)NCC=O + [H] (hydrogen atom); 99.9
- C-H: N[CH]C(=O)NCC=O + [H] (hydrogen atom); 86.5
- N-H: NCC(=O)[N]CC=O + [H] (hydrogen atom); 109.6
- C-H: NCC(=O)N[CH]C=O + [H] (hydrogen atom); 79.5
- C-H: NCC(=O)NC[C]=O + [H] (hydrogen atom); 90.4